Reaction energies (calculated, gas phase, 298.15 K, ±1.7 to 4 kJ/mol):

reaction	reaction enthalpy (kJ/mol)	Gibbs energy of reaction (kJ/mol)
CC#CC(F)Cl + chlorine (ClCl) = CC#CC(F)(Cl)Cl + hydrogen chloride (Cl)	-104.2	-101.2
CC#CC(F)Cl + chlorine (ClCl) = FC(Cl)C#CCCl + hydrogen chloride (Cl)	-94.7	-91.3
CN(C)C(F)Cl + water (O) = CN(C)C(O)F + hydrogen chloride (Cl)	-8.9	-5.7
CN(C)C(F)Cl + chlorine (ClCl) = CN(CCl)C(F)Cl + hydrogen chloride (Cl)	-123.3	-121.9
CP(C)C(F)Cl + water (O) = CP(C)C(O)F + hydrogen chloride (Cl)	-8.3	-6.3
CP(C)C(F)Cl + chlorine (ClCl) = CP(C)C(F)(Cl)Cl + hydrogen chloride (Cl)	-116.6	-113.0
CSC(F)Cl + chlorine (ClCl) = FC(Cl)SCCl + hydrogen chloride (Cl)	-102.0	-99.1
CSC(F)Cl + water (O) = CSC(O)F + hydrogen chloride (Cl)	-15.7	-13.4
Cc1ccc(C(F)Cl)cc1 + nitric acid (O[N+](=O)[O-]) = Cc1ccc(C(F)Cl)c([N+](=O)[O-])c1 + water (O)	-111.5	-103.7
Cc1ccc(C(F)Cl)cc1 + nitric acid (O[N+](=O)[O-]) = Cc1ccc(C(F)Cl)cc1[N+](=O)[O-] + water (O)	-115.4	-105.5
FC(Cl)C1CCC1 + chlorine (ClCl) = FC(Cl)C1CCC1Cl + hydrogen chloride (Cl)	-132.9	-131.1
FC(Cl)C1CCC1 + hydrogen ([H][H]) = CCCCC(F)Cl	-141.5	-113.0
FC(Cl)Cl + water (O) = OC(F)Cl + hydrogen chloride (Cl)	-33.8	-31.3
FC(Cl)Cl + chlorine (ClCl) = FC(Cl)(Cl)Cl + hydrogen chloride (Cl)	-95.5	-89.6
FC(Cl)Oc1ccccc1 + chlorine (ClCl) = FC(Cl)Oc1cccc(Cl)c1 + hydrogen chloride (Cl)	-121.9	-118.1
FC(Cl)Oc1ccccc1 + water (O) = OC(F)Oc1ccccc1 + hydrogen chloride (Cl)	-34.7	-32.4
FC(Cl)c1ccc(C(F)(F)F)cc1 + methane (C) = Cc1ccc(C(F)(F)F)cc1 + FCCl	17.1	4.8
FC(Cl)c1ccc(C(F)(F)F)cc1 + nitric acid (O[N+](=O)[O-]) = O=[N+]([O-])c1cc(C(F)(F)F)ccc1C(F)Cl + water (O)	-102.8	-94.8
FC(Cl)c1ccc(Cl)cc1 + chlorine (ClCl) = FC(Cl)c1ccc(Cl)c(Cl)c1 + hydrogen chloride (Cl)	-111.7	-108.8
FC(Cl)c1ccc(Cl)cc1 + chlorine (ClCl) = FC(Cl)c1ccc(Cl)cc1Cl + hydrogen chloride (Cl)	-117.6	-114.6
FC(Cl)c1cccs1 + chlorine (ClCl) = FC(Cl)c1sccc1Cl + hydrogen chloride (Cl)	-114.6	-112.2
FC(Cl)c1cccs1 + nitric acid (O[N+](=O)[O-]) = O=[N+]([O-])c1ccsc1C(F)Cl + water (O)	-112.8	-105.3
FC(F)C(F)Cl = FC=C(F)F + hydrogen chloride (Cl)	96.8	52.1
FC(F)C(F)Cl + water (O) = OC(F)C(F)F + hydrogen chloride (Cl)	-25.2	-22.2